Computed tautomers (isolated molecules, 298.15 K, ±0.4 kcal/mol):

| tautomer A | tautomer B | ΔH (A to B) (kcal/mol) | ΔG (A to B) (kcal/mol) | B at equilibrium (%) |
| --- | --- | --- | --- | --- |
| O=C1CC(F)C(=O)N1 | Oc1cc(F)c(O)[nH]1 | 38.1 | 36.8 | <1 |
| O=C1CC(F)C(=O)N1 | O=C1CC(F)C(O)=N1 | 15.3 | 15.4 | <1 |
| O=C1CC(F)C(=O)N1 | O=C1NC(O)=CC1F | 23.1 | 23.0 | <1 |